**Isomers of C11H22N2O2, computed (isolated molecules, 298.15 K, ±1 kJ/mol)**

isomer: relative enthalpy (kJ/mol)
CCO[C@H]1CC[C@](NC(C)=O)(N(C)C)C1: 0
CCO[C@H]1CC[C@@](NC(C)=O)(N(C)C)C1: 12